Calculated bonds broken and formed (gas phase, 298.15 K, bond dissociation enthalpies in kJ/mol, machine-learned potential, ±2 kJ/mol)

CN(CF)C(=O)Cc1ccccc1 + O (water) -> CN(CO)C(=O)Cc1ccccc1 + F (hydrogen fluoride): ΔH -3.0 kJ/mol
  broken: C-F in CN(CF)C(=O)Cc1ccccc1 455.7, O-H in O (water) 496.4
  formed: C-O in CN(CO)C(=O)Cc1ccccc1 384.8, F-H in F (hydrogen fluoride) 570.3

NC(=O)c1ccc2c(F)c[nH]c2c1 + [H][H] (hydrogen) -> Fc1c[nH]c2ccccc12 + NC=O (formamide): ΔH -4.1 kJ/mol
  broken: C-C in NC(=O)c1ccc2c(F)c[nH]c2c1 425.9, H-H in [H][H] (hydrogen) 435.4
  formed: C-H in Fc1c[nH]c2ccccc12 472.8, C-H in NC=O (formamide) 392.6

COC(=O)COC(=O)C(O)O + [H][H] (hydrogen) -> COC(=O)COC(=O)CO + O (water): ΔH -62.3 kJ/mol
  broken: C-O in COC(=O)COC(=O)C(O)O 353.6, H-H in [H][H] (hydrogen) 435.4
  formed: C-H in COC(=O)COC(=O)CO 354.9, O-H in O (water) 496.4